Calculated enthalpies of homolysis of CC(=O)OCC(=O)NCC(=O)O (isolated molecules, 298.15 K, from a machine-learned potential, ±0.02 eV)

bond: radicals formed; enthalpy of homolysis (eV)
C-C: [CH3] (methyl radical) + O=[C]OCC(=O)NCC(=O)O; 4.138
C-O: C[C]=O (acetyl radical) + [O]CC(=O)NCC(=O)O; 4.279
C-O: CC([O])=O + [CH2]C(=O)NCC(=O)O; 3.653
C-C: [CH2]OC(C)=O + O=[C]NCC(=O)O; 3.782
C-N: CC(=O)OC[C]=O + [NH]CC(=O)O; 4.267
C-N: CC(=O)OCC([NH])=O + [CH2]C(=O)O; 4.047
C-C: [CH2]NC(=O)COC(C)=O + O=[C]O; 3.731
C-O: CC(=O)OCC(=O)NC[C]=O + [OH] (hydroxyl radical); 4.782
C-H: [CH2]C(=O)OCC(=O)NCC(=O)O + [H] (hydrogen atom); 4.276
C-H: CC(=O)O[CH]C(=O)NCC(=O)O + [H] (hydrogen atom); 4.024
N-H: CC(=O)OCC(=O)[N]CC(=O)O + [H] (hydrogen atom); 4.788
C-H: CC(=O)OCC(=O)N[CH]C(=O)O + [H] (hydrogen atom); 3.656
O-H: CC(=O)OCC(=O)NCC([O])=O + [H] (hydrogen atom); 4.819